# Isomers, computed (isolated molecules, 298.15 K)

## C10H19N5OS (±1.1 kJ/mol)

| isomer | relative enthalpy (kJ/mol) |
| --- | --- |
| CS[C@@H]1C[C@H](N)CCC[C@H]1OCn1cnnn1 | 0 |
| CS[C@@H]1C[C@@H](N)CCC[C@H]1OCn1cnnn1 | 4 |
| CS[C@@H]1C[C@H](N)CCC[C@@H]1OCn1cnnn1 | 5 |
| CS[C@@H]1C[C@@H](N)CCC[C@@H]1OCn1cnnn1 | 8 |

## C8H8N4O3 (±3 kJ/mol)

| isomer | relative enthalpy (kJ/mol) |
| --- | --- |
| CC(=O)c1nc(C(N)=O)cc(C(N)=O)n1 | 0 |
| COc1nnc(OC(=O)c2ccc[nH]2)[nH]1 | 193 |
| NC(=O)/C=C/[C@@H]1OCc2nncnc2O1 | 271 |
| C=Cc1nc(NC(C)=O)cc([N+](=O)[O-])n1 | 367 |

## C8H11FO3 (±0.9 kJ/mol)

| isomer | relative enthalpy (kJ/mol) |
| --- | --- |
| C=C[C@@H](CF)O/C=C\OC(C)=O | 0 |
| C=C[C@@H](CF)O/C=C/OC(C)=O | 4 |

## C12H27BN2O4Si (±1.3 kJ/mol)

| isomer | relative enthalpy (kJ/mol) |
| --- | --- |
| CN[C@@H]1C[C@H](B(O)O[Si](C)(C)CCCO)[C@H]1NC(C)=O | 0 |
| CN[C@@H]1C[C@H](B(O)O[Si](C)(C)CCCO)[C@@H]1NC(C)=O | 6 |
| CN[C@@H]1C[C@@H](B(O)O[Si](C)(C)CCCO)[C@@H]1NC(C)=O | 9 |
| CN[C@@H]1C[C@@H](B(O)O[Si](C)(C)CCCO)[C@H]1NC(C)=O | 12 |

## C9H11NO2 (±2 kJ/mol)

| isomer | relative enthalpy (kJ/mol) |
| --- | --- |
| CC1(c2ccncc2)OCCO1 | 0 |
| Nc1ccc([C@@H]2COCO2)cc1 | 2 |
| Nc1ccc(C2COOC2)cc1 | 207 |
| c1ccc(ON2CCCO2)cc1 | 244 |

## C14H18O (±1 kJ/mol)

| isomer | relative enthalpy (kJ/mol) |
| --- | --- |
| c1ccc2c(c1)CCC[C@@H]1CCOC[C@H]21 | 0 |
| c1ccc2c(c1)CCC[C@@H]1CCOC[C@@H]21 | 1 |

## C8H13F3O (±0.9 kJ/mol)

| isomer | relative enthalpy (kJ/mol) |
| --- | --- |
| OC[C@@]1(C(F)F)CCCC[C@@H]1F | 0 |
| OC[C@@]1(C(F)F)CCCC[C@H]1F | 2 |

## C15H27N3O6 (±1.4 kJ/mol)

| isomer | relative enthalpy (kJ/mol) |
| --- | --- |
| CO[C@@H]1[C@H]2[C@@](CO)(C(C)=O)CC[C@]2(N)[C@](C)([N+](=O)[O-])C[C@@]1(C)NO | 0 |
| CO[C@@H]1[C@@H]2[C@](CO)(C(C)=O)CC[C@@]2(N)[C@@](C)([N+](=O)[O-])C[C@@]1(C)NO | 1 |
| CO[C@@H]1[C@H]2[C@@](CO)(C(C)=O)CC[C@@]2(N)[C@@](C)([N+](=O)[O-])C[C@]1(C)NO | 15 |
| CO[C@@H]1[C@@H]2[C@](CO)(C(C)=O)CC[C@@]2(N)[C@@](C)([N+](=O)[O-])C[C@]1(C)NO | 19 |